## Calculated reaction enthalpies from bond strengths (isolated molecules, 298.15 K, bond dissociation enthalpies in kJ/mol, from a machine-learned potential, ±2 kJ/mol)

CP(C)c1ccc([N+](=O)[O-])cc1 + ClCl → Cl + CP(C)c1ccc([N+](=O)[O-])cc1Cl: ΔH -118.0 kJ/mol
  broken: H-C in CP(C)c1ccc([N+](=O)[O-])cc1 468.9, Cl-Cl in ClCl 242.0
  formed: H-Cl in Cl 431.1, C-Cl in CP(C)c1ccc([N+](=O)[O-])cc1Cl 397.8

Cc1ccc(C(C)N)cc1 + Cl → CC(N)c1ccc(Cl)cc1 + C: ΔH 17.8 kJ/mol
  broken: C-C in Cc1ccc(C(C)N)cc1 431.6, Cl-H in Cl 431.1
  formed: C-Cl in CC(N)c1ccc(Cl)cc1 406.9, C-H in C 438.0

CC(=O)OCP + BrBr → CC(=O)OBr + PCBr: ΔH 86.5 kJ/mol
  broken: O-C in CC(=O)OCP 345.4, Br-Br in BrBr 192.5
  formed: O-Br in CC(=O)OBr 177.8, C-Br in PCBr 273.6